## Vibrations (calculated, isolated molecules, harmonic)

### COC[C@@H]1N[C@@H](S(N)(=O)=O)[C@H]2[C@@H](F)[C@H](B(O)O)CN[C@@H]21, C9H19BFN3O5S

Frequencies (harmonic, cm-1): 34, 38, 52, 58, 80, 101, 120, 125, 137, 167, 182, 202, 209, 231, 250, 273, 283, 288, 328, 344, 355, 384, 406, 414, 455, 462, 491, 493, 515, 525, 529, 556, 585, 599, 648, 684, 693, 748, 770, 800, 828, 858, 889, 901, 924, 935, 955, 983, 1005, 1027, 1030, 1039, 1056, 1066, 1090, 1101, 1132, 1139, 1148, 1154, 1173, 1182, 1189, 1193, 1202, 1229, 1239, 1262, 1268, 1296, 1304, 1316, 1342, 1356, 1367, 1370, 1381, 1389, 1392, 1402, 1409, 1418, 1421, 1428, 1470, 1482, 1498, 1500, 1502, 1510, 1526, 1573, 2975, 3000, 3008, 3019, 3035, 3042, 3052, 3055, 3059, 3070, 3076, 3114, 3141, 3489, 3554, 3604, 3680, 3845, 3886
Zero-point energy: 838.4 kJ/mol
Entropy at 298.15 K (vibrations below 60 cm^-1 counted as 60): 607.7 J/(mol K)
Rotational constants (GHz): 0.420, 0.275, 0.213

### FCCCCCCc1ccccc1, C12H17F

Frequencies (harmonic, cm-1): 25, 40, 54, 76, 108, 161, 191, 237, 252, 310, 357, 382, 413, 451, 497, 514, 581, 628, 713, 726, 760, 776, 815, 838, 864, 885, 921, 933, 956, 991, 1006, 1007, 1019, 1021, 1049, 1079, 1088, 1107, 1116, 1130, 1171, 1181, 1193, 1200, 1235, 1246, 1278, 1317, 1326, 1336, 1348, 1360, 1375, 1386, 1395, 1414, 1430, 1478, 1487, 1488, 1494, 1501, 1507, 1524, 1534, 1632, 1653, 3022, 3029, 3032, 3040, 3046, 3060, 3065, 3072, 3084, 3090, 3097, 3116, 3165, 3175, 3185, 3193, 3206
Zero-point energy: 695.3 kJ/mol
Entropy at 298.15 K (vibrations below 60 cm^-1 counted as 60): 472.8 J/(mol K)
Rotational constants (GHz): 1.103, 0.530, 0.400

### C[C@@H]1C[C@@H](C)N(C(=O)Nc2[nH]nc(N(C)C)c2Br)[C@@H]1S(N)(=O)=O, C12H21BrN6O3S

Frequencies (harmonic, cm-1): 18, 19, 36, 50, 62, 68, 76, 119, 130, 142, 148, 166, 183, 192, 215, 221, 225, 234, 248, 262, 275, 280, 292, 304, 310, 325, 354, 380, 400, 419, 433, 441, 457, 463, 485, 505, 555, 565, 574, 598, 618, 649, 680, 699, 728, 751, 766, 769, 827, 863, 881, 888, 922, 949, 951, 969, 1017, 1046, 1052, 1080, 1086, 1109, 1124, 1125, 1132, 1143, 1155, 1157, 1184, 1192, 1197, 1216, 1228, 1246, 1291, 1298, 1298, 1312, 1318, 1351, 1368, 1372, 1378, 1395, 1409, 1423, 1427, 1432, 1447, 1463, 1488, 1496, 1501, 1502, 1503, 1506, 1508, 1509, 1511, 1523, 1570, 1585, 1614, 1667, 1694, 2979, 2998, 3020, 3038, 3043, 3050, 3070, 3094, 3096, 3103, 3120, 3122, 3123, 3127, 3150, 3152, 3158, 3464, 3612, 3630, 3672
Zero-point energy: 936.7 kJ/mol
Entropy at 298.15 K (vibrations below 60 cm^-1 counted as 60): 686.0 J/(mol K)
Rotational constants (GHz): 0.419, 0.099, 0.086